Computed bond strengths of NCc1cccc(CN)n1 (gas phase, 298.15 K, from a machine-learned potential, ±0.02 eV):

bond: radicals formed; bond dissociation enthalpy (eV)
- C-N: amino radical ([NH2]) + [CH2]c1cccc(CN)n1; 3.249
- C-C: [CH2]N + NCc1ccc[c]n1; 3.991
- N-H: [NH]Cc1cccc(CN)n1 + hydrogen atom ([H]); 4.341
- C-H: N[CH]c1cccc(CN)n1 + hydrogen atom ([H]); 3.495
- C-H: NCc1[c]ccc(CN)n1 + hydrogen atom ([H]); 4.911
- C-H: NCc1c[c]cc(CN)n1 + hydrogen atom ([H]); 4.841